Reaction enthalpies from bond strengths (computed, isolated molecules, 298.15 K, bond dissociation enthalpies in kJ/mol, machine-learned potential, ±1.8 kJ/mol)

CBCC(C)=O + F -> CF + BCC(C)=O; broken C-B in CBCC(C)=O 440.2, F-H in F 570.3; formed C-F in CF 461.5, B-H in BCC(C)=O 437.5; ΔH 1010.5 - 899.0 = 111.5 kJ/mol

CBCN + O -> CO + BCN; broken C-B in CBCN 438.3, O-H in O 496.4; formed C-O in CO 384.1, B-H in BCN 436.6; ΔH 934.7 - 820.7 = 114.0 kJ/mol

CBCP(C)C + Cl -> CBCl + CP(C)C; broken B-C in CBCP(C)C 416.5, Cl-H in Cl 431.1; formed B-Cl in CBCl 524.4, C-H in CP(C)C 407.7; ΔH 847.6 - 932.1 = -84.5 kJ/mol

CBOC(C)=O + OO -> CBO + CC(=O)OO; broken B-O in CBOC(C)=O 569.8, O-O in OO 209.5; formed B-O in CBO 634.5, O-O in CC(=O)OO 191.6; ΔH 779.3 - 826.1 = -46.8 kJ/mol